# Proton affinities, computed (gas phase, 298.15 K, machine-learned potential, ±2 kJ/mol)

## CN(C)C1CCN(S(C)(=O)=O)C(=O)C1

ion formed: atom; proton affinity (kJ/mol)
C[NH+](C)C1CCN(S(C)(=O)=O)C(=O)C1: N; 978.3
CN(C)C1CCN(S(C)(=O)=O)C(=[OH+])C1: O; 905.5

## CC1CCCCNC1

CC1CCCC[NH2+]C1: N; 959.8

## CC(C)c1cccc(C(=O)CN(C)C)c1

CC(C)c1cccc(C(=O)C[NH+](C)C)c1: N; 984.8

## C=Cn1ncnn1

C=Cn1nc[nH+]n1: N; 859.0
C=Cn1ncn[nH+]1: N; 798.1
C=Cn1nnc[nH+]1: N; 790.2

## O=C1OCC1c1ccccc1

[OH+]=C1OCC1c1ccccc1: O; 812.1

## CCC1CC(C(N)=O)OC1=O

CCC1CC(C(N)=[OH+])OC1=O: O; 854.9
CCC1CC(C(N)=O)OC1=[OH+]: O; 847.2

## CC(=O)CP(C)C

CC(=O)C[PH+](C)C: P; 957.1
CC(=[OH+])CP(C)C: O; 856.2

## C=CC1CCN(CO)C(=O)C1

C=CC1CCN(CO)C(=[OH+])C1: O; 906.0

## C#Cc1ccc2cc(CCO)c3c(c2c1)CCCC3

C#Cc1ccc2cc(CC[OH2+])c3c(c2c1)CCCC3: O; 829.2

## C1CCC2COC2NC1

C1CCC2COC2[NH2+]C1: N; 948.6

## CC(C)(C)n1cnc(C#N)c1

CC(C)(C)n1c[nH+]c(C#N)c1: N; 923.5
CC(C)(C)n1cnc(C#[NH+])c1: N; 845.9